## Calculated bond dissociation enthalpies (gas phase, 298.15 K, ±0.03 eV)

### CC(=O)Oc1cccc(C(F)(F)F)c1C(N)=O

| bond | radicals formed | bond dissociation enthalpy (eV) |
| --- | --- | --- |
| C-F | CC(=O)Oc1cccc([C](F)F)c1C(N)=O + fluorine atom, [F] | 5.140 |
| C-H | CC(=O)Oc1[c]ccc(C(F)(F)F)c1C(N)=O + hydrogen atom, [H] | 4.986 |
| C-H | CC(=O)Oc1cc[c]c(C(F)(F)F)c1C(N)=O + hydrogen atom, [H] | 4.972 |
| C-H | CC(=O)Oc1c[c]cc(C(F)(F)F)c1C(N)=O + hydrogen atom, [H] | 4.936 |
| N-H | CC(=O)Oc1cccc(C(F)(F)F)c1C([NH])=O + hydrogen atom, [H] | 4.931 |
| C-C | CC(=O)Oc1ccc[c]c1C(N)=O + F[C](F)F | 4.578 |
| C-O | CC([O])=O + NC(=O)c1[c]cccc1C(F)(F)F | 4.387 |
| C-N | CC(=O)Oc1cccc(C(F)(F)F)c1[C]=O + amino radical, [NH2] | 4.289 |
| C-C | CC(=O)Oc1[c]c(C(F)(F)F)ccc1 + N[C]=O | 4.289 |
| C-H | [CH2]C(=O)Oc1cccc(C(F)(F)F)c1C(N)=O + hydrogen atom, [H] | 4.284 |
| C-C | methyl radical, [CH3] + NC(=O)c1c(O[C]=O)cccc1C(F)(F)F | 4.176 |
| C-O | acetyl radical, C[C]=O + NC(=O)c1c([O])cccc1C(F)(F)F | 3.405 |

### CC(=O)Oc1cccc(F)c1O

| bond | radicals formed | bond dissociation enthalpy (eV) |
| --- | --- | --- |
| C-F | CC(=O)Oc1ccc[c]c1O + fluorine atom, [F] | 5.420 |
| C-H | CC(=O)Oc1cc[c]c(F)c1O + hydrogen atom, [H] | 5.011 |
| C-H | CC(=O)Oc1[c]ccc(F)c1O + hydrogen atom, [H] | 4.991 |
| C-H | CC(=O)Oc1c[c]cc(F)c1O + hydrogen atom, [H] | 4.948 |
| C-O | CC(=O)Oc1[c]c(F)ccc1 + hydroxyl radical, [OH] | 4.868 |
| C-O | CC([O])=O + Oc1[c]cccc1F | 4.350 |
| C-H | [CH2]C(=O)Oc1cccc(F)c1O + hydrogen atom, [H] | 4.271 |
| C-C | methyl radical, [CH3] + O=[C]Oc1cccc(F)c1O | 4.098 |
| O-H | CC(=O)Oc1cccc(F)c1[O] + hydrogen atom, [H] | 3.758 |
| C-O | acetyl radical, C[C]=O + [O]c1cccc(F)c1O | 3.005 |

### CC(=O)Oc1cccc(N(C)C)c1S(C)(=O)=O

| bond | radicals formed | bond dissociation enthalpy (eV) |
| --- | --- | --- |
| C-H | CC(=O)Oc1[c]ccc(N(C)C)c1S(C)(=O)=O + hydrogen atom, [H] | 4.996 |
| C-H | CC(=O)Oc1cc[c]c(N(C)C)c1S(C)(=O)=O + hydrogen atom, [H] | 4.894 |
| C-H | CC(=O)Oc1c[c]cc(N(C)C)c1S(C)(=O)=O + hydrogen atom, [H] | 4.885 |
| C-H | [CH2]S(=O)(=O)c1c(OC(C)=O)cccc1N(C)C + hydrogen atom, [H] | 4.511 |
| C-H | [CH2]C(=O)Oc1cccc(N(C)C)c1S(C)(=O)=O + hydrogen atom, [H] | 4.315 |
| C-O | CC([O])=O + CN(C)c1ccc[c]c1S(C)(=O)=O | 4.312 |
| C-C | methyl radical, [CH3] + CN(C)c1cccc(O[C]=O)c1S(C)(=O)=O | 4.275 |
| C-N | CC(=O)Oc1ccc[c]c1S(C)(=O)=O + C[N]C | 3.977 |
| C-H | [CH2]N(C)c1cccc(OC(C)=O)c1S(C)(=O)=O + hydrogen atom, [H] | 3.976 |
| C-O | acetyl radical, C[C]=O + CN(C)c1cccc([O])c1S(C)(=O)=O | 3.360 |
| C-S | CC(=O)Oc1[c]c(N(C)C)ccc1 + C[S](=O)=O | 3.345 |
| C-S | CC(=O)Oc1cccc(N(C)C)c1[S](=O)=O + methyl radical, [CH3] | 3.088 |
| C-N | C[N]c1cccc(OC(C)=O)c1S(C)(=O)=O + methyl radical, [CH3] | 3.039 |

### CC(=O)Oc1cccc(O)c1-c1ccccc1

| bond | radicals formed | bond dissociation enthalpy (eV) |
| --- | --- | --- |
| C-C | CC(=O)Oc1[c]c(O)ccc1 + phenyl radical, [c]1ccccc1 | 5.187 |
| C-H | CC(=O)Oc1cc[c]c(O)c1-c1ccccc1 + hydrogen atom, [H] | 4.996 |
| C-H | CC(=O)Oc1[c]ccc(O)c1-c1ccccc1 + hydrogen atom, [H] | 4.991 |
| C-H | CC(=O)Oc1c[c]cc(O)c1-c1ccccc1 + hydrogen atom, [H] | 4.904 |
| C-H | CC(=O)Oc1cccc(O)c1-c1cc[c]cc1 + hydrogen atom, [H] | 4.892 |
| C-H | CC(=O)Oc1cccc(O)c1-c1c[c]ccc1 + hydrogen atom, [H] | 4.887 |
| C-H | CC(=O)Oc1cccc(O)c1-c1[c]cccc1 + hydrogen atom, [H] | 4.884 |
| C-O | CC(=O)Oc1ccc[c]c1-c1ccccc1 + hydroxyl radical, [OH] | 4.875 |
| C-O | CC([O])=O + Oc1ccc[c]c1-c1ccccc1 | 4.359 |
| C-H | [CH2]C(=O)Oc1cccc(O)c1-c1ccccc1 + hydrogen atom, [H] | 4.283 |
| C-C | methyl radical, [CH3] + O=[C]Oc1cccc(O)c1-c1ccccc1 | 4.069 |
| O-H | CC(=O)Oc1cccc([O])c1-c1ccccc1 + hydrogen atom, [H] | 3.831 |
| C-O | acetyl radical, C[C]=O + [O]c1cccc(O)c1-c1ccccc1 | 3.272 |

### CC(=O)Oc1cccc(S(C)(=O)=O)c1[N+](=O)[O-]

| bond | radicals formed | bond dissociation enthalpy (eV) |
| --- | --- | --- |
| C-H | CC(=O)Oc1cc[c]c(S(C)(=O)=O)c1[N+](=O)[O-] + hydrogen atom, [H] | 5.021 |
| C-H | CC(=O)Oc1[c]ccc(S(C)(=O)=O)c1[N+](=O)[O-] + hydrogen atom, [H] | 4.980 |
| C-H | CC(=O)Oc1c[c]cc(S(C)(=O)=O)c1[N+](=O)[O-] + hydrogen atom, [H] | 4.941 |
| C-H | [CH2]S(=O)(=O)c1cccc(OC(C)=O)c1[N+](=O)[O-] + hydrogen atom, [H] | 4.525 |
| C-O | CC([O])=O + CS(=O)(=O)c1ccc[c]c1[N+](=O)[O-] | 4.366 |
| C-H | [CH2]C(=O)Oc1cccc(S(C)(=O)=O)c1[N+](=O)[O-] + hydrogen atom, [H] | 4.293 |
| C-C | methyl radical, [CH3] + CS(=O)(=O)c1cccc(O[C]=O)c1[N+](=O)[O-] | 4.208 |
| C-S | CC(=O)Oc1ccc[c]c1[N+](=O)[O-] + C[S](=O)=O | 3.445 |
| C-O | acetyl radical, C[C]=O + CS(=O)(=O)c1cccc([O])c1[N+](=O)[O-] | 3.444 |
| C-S | CC(=O)Oc1cccc([S](=O)=O)c1[N+](=O)[O-] + methyl radical, [CH3] | 3.187 |
| C-N | CC(=O)Oc1[c]c(S(C)(=O)=O)ccc1 + O=[N+][O-] | 2.848 |

### CC(=O)Oc1cccc(S)c1C(N)=O

| bond | radicals formed | bond dissociation enthalpy (eV) |
| --- | --- | --- |
| C-H | CC(=O)Oc1[c]ccc(S)c1C(N)=O + hydrogen atom, [H] | 4.994 |
| C-H | CC(=O)Oc1cc[c]c(S)c1C(N)=O + hydrogen atom, [H] | 4.947 |
| N-H | CC(=O)Oc1cccc(S)c1C([NH])=O + hydrogen atom, [H] | 4.935 |
| C-H | CC(=O)Oc1c[c]cc(S)c1C(N)=O + hydrogen atom, [H] | 4.909 |
| C-C | CC(=O)Oc1[c]c(S)ccc1 + N[C]=O | 4.399 |
| C-N | CC(=O)Oc1cccc(S)c1[C]=O + amino radical, [NH2] | 4.310 |
| C-H | [CH2]C(=O)Oc1cccc(S)c1C(N)=O + hydrogen atom, [H] | 4.280 |
| C-O | CC([O])=O + NC(=O)c1[c]cccc1S | 4.235 |
| C-C | methyl radical, [CH3] + NC(=O)c1c(S)cccc1O[C]=O | 4.160 |
| C-S | CC(=O)Oc1ccc[c]c1C(N)=O + sulfanyl radical, [SH] | 3.785 |
| S-H | CC(=O)Oc1cccc([S])c1C(N)=O + hydrogen atom, [H] | 3.642 |
| C-O | acetyl radical, C[C]=O + NC(=O)c1c([O])cccc1S | 3.109 |